# Bonds broken and formed (computed, isolated molecules, 298.15 K, bond dissociation enthalpies in kcal/mol, ±0.6 kcal/mol)

CC(=O)Oc1ccc(C(N)=O)nn1 + [H][H] -> NC(=O)c1cccnn1 + CC(=O)O: ΔH -15.7 kcal/mol
  broken: C-O in CC(=O)Oc1ccc(C(N)=O)nn1 99.1, H-H in [H][H] 104.1
  formed: C-H in NC(=O)c1cccnn1 109.6, O-H in CC(=O)O 109.3